## Calculated geometry (isolated molecules, Å, at the energy minimum)

### NS(=O)(=O)[C@@H]1C[C@](Cl)(C#COC(F)(F)F)C[C@]1(Cl)OCOC(F)F, C10H10Cl2F5NO5S

Rotational constants (GHz): 0.241, 0.115, 0.105

34
NS(=O)(=O)[C@@H]1C[C@](Cl)(C#COC(F)(F)F)C[C@]1(Cl)OCOC(F)F
N 0.804 -1.998 2.526
S -0.173 -1.696 1.264
O 0.649 -1.564 0.104
O -1.221 -2.659 1.327
C -0.950 -0.096 1.574
C -2.081 0.165 0.577
C -1.455 0.967 -0.596
Cl -2.461 2.438 -0.904
C -1.397 0.201 -1.832
C -1.332 -0.467 -2.825
O -1.198 -1.192 -3.917
C -2.375 -1.687 -4.437
F -3.183 -0.709 -4.809
F -3.011 -2.441 -3.558
F -2.046 -2.407 -5.482
C -0.038 1.380 -0.133
C 0.008 1.082 1.367
Cl -0.694 2.499 2.267
O 1.252 0.778 1.892
C 2.300 1.709 1.656
O 3.485 0.993 1.506
C 3.572 0.271 0.338
F 4.763 -0.322 0.357
F 3.540 1.113 -0.724
H 0.303 -2.294 3.350
H 1.483 -1.268 2.690
H -1.307 -0.147 2.600
H -2.547 -0.755 0.234
H -2.838 0.777 1.061
H 0.169 2.416 -0.377
H 0.688 0.731 -0.620
H 2.432 2.338 2.531
H 2.080 2.309 0.774
H 2.780 -0.465 0.216

### CCCCOO, C4H10O2

Rotational constants (GHz): 7.185, 1.728, 1.607

16
CCCCOO
C -0.190 -2.089 -0.938
C 0.498 -0.900 -0.286
C -0.296 0.386 -0.458
C 0.365 1.588 0.184
O 0.580 1.431 1.580
O -0.740 1.371 2.188
H -0.325 -1.924 -2.008
H -1.176 -2.253 -0.502
H 0.388 -3.004 -0.812
H 1.495 -0.768 -0.716
H 0.642 -1.089 0.778
H -0.423 0.606 -1.522
H -1.296 0.265 -0.040
H -0.208 2.500 0.005
H 1.379 1.725 -0.199
H -0.693 2.155 2.747

### CC#CCC(=O)/N=C\SC, C7H9NOS

Rotational constants (GHz): 1.179, 0.925, 0.586

19
CC#CCC(=O)/N=C\SC
C 0.334 1.042 -2.860
C 0.751 1.328 -1.491
C 1.101 1.561 -0.361
C 1.520 1.784 1.021
C 1.013 0.688 1.944
O 1.734 0.055 2.674
N -0.385 0.562 1.947
C -0.950 -0.487 1.512
S -0.162 -1.891 0.830
C -1.623 -2.739 0.197
H 0.304 -0.032 -3.033
H -0.656 1.449 -3.056
H 1.029 1.481 -3.573
H 1.121 2.733 1.382
H 2.604 1.807 1.105
H -2.034 -0.552 1.560
H -2.082 -2.177 -0.611
H -1.281 -3.698 -0.184
H -2.339 -2.915 0.996

### C=C[C@@H](CF)C[C@@H](C=C)[S@@](C)=O, C9H15FOS

Rotational constants (GHz): 0.949, 0.494, 0.449

27
C=C[C@@H](CF)C[C@@H](C=C)[S@@](C)=O
C 1.898 -2.143 -1.426
C 1.401 -0.927 -1.650
C 1.404 0.186 -0.646
C 2.285 1.310 -1.160
F 2.330 2.345 -0.234
C -0.014 0.706 -0.384
C -0.887 -0.342 0.286
C -0.574 -0.568 1.728
C -0.613 -1.762 2.320
S -2.674 0.047 0.076
C -2.744 1.559 1.046
O -2.853 0.458 -1.338
H 1.870 -2.911 -2.185
H 2.342 -2.397 -0.472
H 0.949 -0.703 -2.612
H 1.837 -0.181 0.288
H 3.306 0.964 -1.318
H 1.891 1.720 -2.092
H 0.052 1.594 0.246
H -0.478 1.000 -1.329
H -0.816 -1.287 -0.258
H -0.316 0.311 2.309
H -0.397 -1.875 3.372
H -0.858 -2.656 1.761
H -2.501 1.347 2.085
H -3.770 1.910 0.970
H -2.069 2.297 0.619

### C=C[C@@H](CF)C[C@H](C=C)[S@@](C)=O, C9H15FOS

Rotational constants (GHz): 1.047, 0.498, 0.457

27
C=C[C@@H](CF)C[C@H](C=C)[S@@](C)=O
C -0.948 -2.503 -0.900
C -1.158 -1.281 -1.388
C -0.065 -0.305 -1.705
C -0.132 0.130 -3.155
F -1.326 0.807 -3.400
C -0.139 0.925 -0.790
C 0.120 0.610 0.687
C -0.478 1.637 1.592
C -1.290 1.352 2.610
S 1.933 0.595 0.960
C 1.908 -0.308 2.510
O 2.542 -0.323 -0.038
H -1.769 -3.173 -0.688
H 0.055 -2.862 -0.708
H -2.173 -0.942 -1.571
H 0.904 -0.787 -1.561
H -0.101 -0.727 -3.826
H 0.683 0.814 -3.394
H 0.574 1.680 -1.135
H -1.132 1.370 -0.875
H -0.252 -0.387 0.934
H -0.235 2.671 1.371
H -1.553 0.329 2.845
H -1.720 2.131 3.222
H 2.940 -0.393 2.840
H 1.494 -1.296 2.316
H 1.318 0.235 3.244

### C=C[C@@H](CF)C[C@H](C=C)[S@](C)=O, C9H15FOS

Rotational constants (GHz): 1.159, 0.451, 0.432

27
C=C[C@@H](CF)C[C@H](C=C)[S@](C)=O
C 1.264 -1.291 -2.400
C 1.753 -0.799 -1.264
C 1.306 -1.214 0.104
C 2.462 -1.779 0.908
F 2.975 -2.907 0.291
C 0.725 -0.028 0.884
C -0.495 0.626 0.234
C -0.923 1.833 0.997
C -0.954 3.064 0.487
S -1.830 -0.634 0.211
C -3.106 0.380 -0.535
O -2.213 -0.857 1.629
H 0.498 -2.056 -2.392
H 1.624 -0.953 -3.361
H 2.528 -0.037 -1.299
H 0.552 -1.999 0.010
H 3.271 -1.050 0.990
H 2.133 -2.067 1.906
H 1.493 0.743 0.992
H 0.444 -0.348 1.891
H -0.295 0.866 -0.813
H -1.213 1.658 2.027
H -1.254 3.910 1.088
H -0.671 3.258 -0.540
H -2.782 0.681 -1.530
H -3.992 -0.246 -0.604
H -3.298 1.247 0.092